## Conformers (computed, gas phase, atoms numbered as in the SMILES, hydrogens last, ±0.4 kJ/mol)

### COC(=O)COC(=O)[C@@H](O)C(C)(C)C

| conformer | shape | ΔE (kJ/mol) |
| --- | --- | --- |
| 1 | C1-O2-C3-O4 1°; O2-C3-C5-O6 175°; C3-C5-O6-C7 -73°; C5-O6-C7-O8 -4°; O6-C7-C9-O10 156°; hydrogen bond O10-H···O8 2.09 Å | 0.00 |
| 2 | C1-O2-C3-O4 -3°; O2-C3-C5-O6 -13°; C3-C5-O6-C7 -70°; C5-O6-C7-O8 -2°; O6-C7-C9-O10 157°; hydrogen bond O10-H···O8 2.08 Å | 3.88 |
| 3 | C1-O2-C3-O4 -1°; O2-C3-C5-O6 -176°; C3-C5-O6-C7 73°; C5-O6-C7-O8 3°; O6-C7-C9-O10 160°; hydrogen bond O10-H···O8 2.06 Å | 6.00 |
| 4 | C1-O2-C3-O4 2°; O2-C3-C5-O6 9°; C3-C5-O6-C7 72°; C5-O6-C7-O8 2°; O6-C7-C9-O10 165°; hydrogen bond O10-H···O8 2.03 Å | 8.04 |
| 5 | C1-O2-C3-O4 0°; O2-C3-C5-O6 -175°; C3-C5-O6-C7 -176°; C5-O6-C7-O8 -2°; O6-C7-C9-O10 157°; hydrogen bond O10-H···O8 2.09 Å | 12.33 |

### Cc1ccc([C@@](N)(C#N)CC2CC2)cc1

| conformer | shape | ΔE (kJ/mol) |
| --- | --- | --- |
| 1 | C4-C5-C6-N7 -149°; C5-C6-N7-H21 65°; C5-C6-C10-C11 -178°; C6-C10-C11-C12 -89° | 0.00 |
| 2 | C4-C5-C6-N7 43°; C5-C6-N7-H21 60°; C5-C6-C10-C11 -62°; C6-C10-C11-C12 156° | 0.39 |
| 3 | C4-C5-C6-N7 46°; C5-C6-N7-H21 178°; C5-C6-C10-C11 -58°; C6-C10-C11-C12 -156° | 1.17 |
| 4 | C4-C5-C6-N7 -145°; C5-C6-N7-H21 58°; C5-C6-C10-C11 176°; C6-C10-C11-C12 154° | 2.92 |
| 5 | C4-C5-C6-N7 26°; C5-C6-N7-H21 60°; C5-C6-C10-C11 58°; C6-C10-C11-C12 -90° | 4.22 |